**Conformers (calculated, gas phase, atoms numbered as in the SMILES, hydrogens last, ±0.1 kcal/mol)**

FCc1ncccc1Br

conformer  shape             ΔE (kcal/mol)
1          F1-C2-C3-N4 110°  0.00
2          F1-C2-C3-N4 1°    1.32

COC(=O)c1cccc2c1C[C@@H]([C@@H](C)[C@@H]1NCC[C@@H]1C(C)C)S2

conformer  shape                                                                                                 ΔE (kcal/mol)
1          C1-O2-C3-O4 0°; O2-C3-C5-C6 166°; C11-C12-C13-C14 177°; C12-C13-C15-N16 -66°; C18-C19-C20-C21 175°    0.00
2          C1-O2-C3-O4 0°; O2-C3-C5-C6 164°; C11-C12-C13-C14 -68°; C12-C13-C15-N16 -84°; C18-C19-C20-C21 178°    1.19
3          C1-O2-C3-O4 -1°; O2-C3-C5-C6 -11°; C11-C12-C13-C14 71°; C12-C13-C15-N16 -71°; C18-C19-C20-C21 175°    1.21
4          C1-O2-C3-O4 1°; O2-C3-C5-C6 -169°; C11-C12-C13-C14 -174°; C12-C13-C15-N16 -63°; C18-C19-C20-C21 173°  1.74
5          C1-O2-C3-O4 -1°; O2-C3-C5-C6 -13°; C11-C12-C13-C14 65°; C12-C13-C15-N16 -161°; C18-C19-C20-C21 172°   1.97

COC(=O)c1cccc2c1C[C@@H]([C@@H](C)[C@@H]1NCC[C@H]1C(C)C)S2

conformer  shape                                                                                                ΔE (kcal/mol)
1          C1-O2-C3-O4 1°; O2-C3-C5-C6 18°; C11-C12-C13-C14 -76°; C12-C13-C15-N16 -79°; C18-C19-C20-C21 58°     0.00
2          C1-O2-C3-O4 -1°; O2-C3-C5-C6 162°; C11-C12-C13-C14 178°; C12-C13-C15-N16 -63°; C18-C19-C20-C21 -67°  0.75
3          C1-O2-C3-O4 0°; O2-C3-C5-C6 -9°; C11-C12-C13-C14 66°; C12-C13-C15-N16 -78°; C18-C19-C20-C21 -66°     0.86
4          C1-O2-C3-O4 -1°; O2-C3-C5-C6 -11°; C11-C12-C13-C14 76°; C12-C13-C15-N16 55°; C18-C19-C20-C21 52°     1.09
5          C1-O2-C3-O4 0°; O2-C3-C5-C6 -10°; C11-C12-C13-C14 69°; C12-C13-C15-N16 48°; C18-C19-C20-C21 -68°     1.46

COC(=O)c1cccc2c1C[C@@H]([C@@H](C)[C@H]1NCC[C@H]1C(C)C)S2

conformer  shape                                                                                               ΔE (kcal/mol)
1          C1-O2-C3-O4 1°; O2-C3-C5-C6 9°; C11-C12-C13-C14 74°; C12-C13-C15-N16 -49°; C18-C19-C20-C21 -45°     0.00
2          C1-O2-C3-O4 0°; O2-C3-C5-C6 -5°; C11-C12-C13-C14 176°; C12-C13-C15-N16 64°; C18-C19-C20-C21 -73°    0.62
3          C1-O2-C3-O4 -1°; O2-C3-C5-C6 -10°; C11-C12-C13-C14 63°; C12-C13-C15-N16 34°; C18-C19-C20-C21 -172°  1.37
4          C1-O2-C3-O4 0°; O2-C3-C5-C6 -11°; C11-C12-C13-C14 174°; C12-C13-C15-N16 -175°; C18-C19-C20-C21 49°  1.51
5          C1-O2-C3-O4 -1°; O2-C3-C5-C6 -11°; C11-C12-C13-C14 70°; C12-C13-C15-N16 -43°; C18-C19-C20-C21 46°   2.38

C#CN(OCSC)c1nnn[nH]1

conformer  shape                                                                   ΔE (kcal/mol)
1          C2-N3-O4-C5 103°; N3-O4-C5-S6 74°; O4-C5-S6-C7 -89°; C2-N3-C8-N9 -14°   0.00
2          C2-N3-O4-C5 107°; N3-O4-C5-S6 82°; O4-C5-S6-C7 70°; C2-N3-C8-N9 3°      0.60
3          C2-N3-O4-C5 98°; N3-O4-C5-S6 64°; O4-C5-S6-C7 67°; C2-N3-C8-N9 164°     0.78
4          C2-N3-O4-C5 122°; N3-O4-C5-S6 -64°; O4-C5-S6-C7 -64°; C2-N3-C8-N9 170°  1.38
5          C2-N3-O4-C5 90°; N3-O4-C5-S6 175°; O4-C5-S6-C7 -73°; C2-N3-C8-N9 -31°   3.28

COc1c(C)cc(C[C@@H](O/C=N\O)C(F)(F)F)c2ocnc12

conformer  shape                                                                                              ΔE (kcal/mol)
1          C1-O2-C3-C4 -179°; C6-C7-C8-C9 87°; C7-C8-C9-O10 64°; C8-C9-O10-C11 -137°; C9-O10-C11-N12 175°     0.00
2          C1-O2-C3-C4 -180°; C6-C7-C8-C9 113°; C7-C8-C9-O10 174°; C8-C9-O10-C11 -148°; C9-O10-C11-N12 -179°  1.07
3          C1-O2-C3-C4 -177°; C6-C7-C8-C9 76°; C7-C8-C9-O10 -56°; C8-C9-O10-C11 -82°; C9-O10-C11-N12 161°     2.01
4          C1-O2-C3-C4 -179°; C6-C7-C8-C9 85°; C7-C8-C9-O10 61°; C8-C9-O10-C11 62°; C9-O10-C11-N12 -178°      2.11